Bond strengths, computed (isolated molecules, 298.15 K, ±1.9 kJ/mol)

N#CCC#CCCN:

bond  radicals formed        bond dissociation enthalpy (kJ/mol)
C-C   [CH2]C#CCC#N + [CH2]N  304
C-H   N#C[CH]C#CCCN + [H]    348
C-N   [CH2]CC#CCC#N + [NH2]  366
C-H   N#CCC#C[CH]CN + [H]    379
C-H   N#CCC#CC[CH]N + [H]    386
N-H   N#CCC#CCC[NH] + [H]    420
C-C   [C]#N + [CH2]C#CCCN    442
C-C   [CH2]C#N + [C]#CCCN    477
C-C   [C]#CCC#N + [CH2]CN    533

N#CCC#CCCO:

bond  radicals formed        bond dissociation enthalpy (kJ/mol)
C-C   [CH2]C#CCC#N + [CH2]O  322
C-H   N#C[CH]C#CCCO + [H]    349
C-H   N#CCC#C[CH]CO + [H]    381
C-O   [CH2]CC#CCC#N + [OH]   401
C-H   N#CCC#CC[CH]O + [H]    405
C-C   [C]#N + [CH2]C#CCCO    442
O-H   N#CCC#CCC[O] + [H]     443
C-C   [CH2]C#N + [C]#CCCO    476
C-C   [C]#CCC#N + [CH2]CO    533

N#CCC#CCCl:

bond  radicals formed      bond dissociation enthalpy (kJ/mol)
C-Cl  [CH2]C#CCC#N + [Cl]  292
C-H   N#C[CH]C#CCCl + [H]  351
C-H   N#CCC#C[CH]Cl + [H]  366
C-C   [C]#N + [CH2]C#CCCl  438
C-C   [CH2]C#N + [C]#CCCl  479
C-C   [C]#CCC#N + [CH2]Cl  506

N#CCC#CCS:

bond  radicals formed      bond dissociation enthalpy (kJ/mol)
C-S   [CH2]C#CCC#N + [SH]  259
C-H   N#C[CH]C#CCS + [H]   348
C-H   N#CCC#C[CH]S + [H]   351
S-H   N#CCC#CC[S] + [H]    367
C-C   [C]#N + [CH2]C#CCS   439
C-C   [CH2]C#N + [C]#CCS   478
C-C   [C]#CCC#N + [CH2]S   493

N#CCC#CC[N+](=O)[O-]:

bond  radicals formed                bond dissociation enthalpy (kJ/mol)
C-N   [CH2]C#CCC#N + O=[N+][O-]      187
C-H   N#C[CH]C#CC[N+](=O)[O-] + [H]  353
C-H   N#CCC#C[CH][N+](=O)[O-] + [H]  366
C-C   [C]#N + [CH2]C#CC[N+](=O)[O-]  438
C-C   [CH2]C#N + [C]#CC[N+](=O)[O-]  480
C-C   [C]#CCC#N + [CH2][N+](=O)[O-]  505

NC(=O)CC#CCBr:

bond  radicals formed         bond dissociation enthalpy (kJ/mol)
C-Br  [CH2]C#CCC(N)=O + [Br]  241
C-C   N[C]=O + [CH2]C#CCBr    320
C-H   NC(=O)[CH]C#CCBr + [H]  363
C-H   NC(=O)CC#C[CH]Br + [H]  371
C-N   [NH2] + O=[C]CC#CCBr    427
N-H   [NH]C(=O)CC#CCBr + [H]  483
C-C   [C]#CCC(N)=O + [CH2]Br  514
C-C   [CH2]C(N)=O + [C]#CCBr  517

NC(=O)CC#CCC(N)=O:

bond  radicals formed             bond dissociation enthalpy (kJ/mol)
C-C   N[C]=O + [CH2]C#CCC(N)=O    324
C-H   NC(=O)[CH]C#CCC(N)=O + [H]  355
C-N   [NH2] + NC(=O)CC#CC[C]=O    421
N-H   [NH]C(=O)CC#CCC(N)=O + [H]  473
C-C   [CH2]C(N)=O + [C]#CCC(N)=O  515

NC(=O)CC#CCCc1ccccc1:

bond  radicals formed                  bond dissociation enthalpy (kJ/mol)
C-C   [CH2]C#CCC(N)=O + [CH2]c1ccccc1  288
C-C   N[C]=O + [CH2]C#CCCc1ccccc1      330
C-H   NC(=O)[CH]C#CCCc1ccccc1 + [H]    359
C-H   NC(=O)CC#C[CH]Cc1ccccc1 + [H]    370
C-H   NC(=O)CC#CC[CH]c1ccccc1 + [H]    376
C-N   [NH2] + O=[C]CC#CCCc1ccccc1      429
C-C   [CH2]CC#CCC(N)=O + [c]1ccccc1    443
C-H   NC(=O)CC#CCCc1[c]cccc1 + [H]     470
C-H   NC(=O)CC#CCCc1c[c]ccc1 + [H]     472
C-H   NC(=O)CC#CCCc1cc[c]cc1 + [H]     473
N-H   [NH]C(=O)CC#CCCc1ccccc1 + [H]    479
C-C   [CH2]C(N)=O + [C]#CCCc1ccccc1    519
C-C   [C]#CCC(N)=O + [CH2]Cc1ccccc1    535